**Reaction enthalpies from bond strengths, computed (gas phase, 298.15 K, bond dissociation enthalpies in kJ/mol, machine-learned potential, ±2 kJ/mol)**

NCC1CCCNC1 + N (ammonia) -> NCC1CCCNC1N + [H][H] (hydrogen)
Broken: C-H in NCC1CCCNC1 385, N-H in N (ammonia) 449
Formed: C-N in NCC1CCCNC1N 348, H-H in [H][H] (hydrogen) 435
ΔH = 834 - 783 = 51 kJ/mol

NCC1CCCOCC1 + [H][H] (hydrogen) -> C1CCCOCC1 + CN (methylamine)
Broken: C-C in NCC1CCCOCC1 331, H-H in [H][H] (hydrogen) 435
Formed: C-H in C1CCCOCC1 406, C-H in CN (methylamine) 388
ΔH = 766 - 794 = -28 kJ/mol

NCC1CCNC1F + Cl (hydrogen chloride) -> NCC1CCNC1Cl + F (hydrogen fluoride)
Broken: C-F in NCC1CCNC1F 480, Cl-H in Cl (hydrogen chloride) 431
Formed: C-Cl in NCC1CCNC1Cl 350, F-H in F (hydrogen fluoride) 570
ΔH = 911 - 920 = -9 kJ/mol